Conformers (computed, isolated molecules, atoms numbered as in the SMILES, hydrogens last, ±0.1 kcal/mol):

CP(C)[C@H]1C[C@H]2CCC[C@@H]2N[C@@H]1NN:

{"conformer": "1", "shape": "C1-P2-C4-C5 50°; N11-C12-N13-N14 57°; C12-N13-N14-H35 146°; P2 on C4 equatorial; C7 on C6 equatorial; C9 on C10 equatorial; N13 on C12 equatorial", "delta_e_kcal_per_mol": 0.00}
{"conformer": "2", "shape": "C1-P2-C4-C5 59°; N11-C12-N13-N14 70°; C12-N13-N14-H35 39°; P2 on C4 equatorial; C7 on C6 equatorial; C9 on C10 equatorial; N13 on C12 equatorial", "delta_e_kcal_per_mol": 0.73}
{"conformer": "3", "shape": "C1-P2-C4-C5 -99°; N11-C12-N13-N14 54°; C12-N13-N14-H35 -93°; P2 on C4 equatorial; C7 on C6 equatorial; C9 on C10 equatorial; N13 on C12 equatorial", "delta_e_kcal_per_mol": 1.27}
{"conformer": "4", "shape": "C1-P2-C4-C5 54°; N11-C12-N13-N14 71°; C12-N13-N14-H35 -44°; P2 on C4 equatorial; C7 on C6 equatorial; C9 on C10 equatorial; N13 on C12 equatorial; hydrogen bond N14-H···N11 2.29 Å", "delta_e_kcal_per_mol": 2.19}
{"conformer": "5", "shape": "C1-P2-C4-C5 54°; N11-C12-N13-N14 -73°; C12-N13-N14-H35 149°; P2 on C4 equatorial; C7 on C6 equatorial; C9 on C10 equatorial; N13 on C12 equatorial", "delta_e_kcal_per_mol": 2.91}

CP(C)[C@H]1C[C@@H]2CCC[C@H]2N[C@H]1NN:

{"conformer": "1", "shape": "C1-P2-C4-C5 49°; N11-C12-N13-N14 -161°; C12-N13-N14-H35 32°; P2 on C4 axial; C7 on C6 equatorial; C9 on C10 equatorial; N13 on C12 equatorial", "delta_e_kcal_per_mol": 0.00}
{"conformer": "2", "shape": "C1-P2-C4-C5 37°; N11-C12-N13-N14 -59°; C12-N13-N14-H35 -146°; P2 on C4 axial; C7 on C6 equatorial; C9 on C10 equatorial; N13 on C12 equatorial", "delta_e_kcal_per_mol": 1.62}
{"conformer": "3", "shape": "C1-P2-C4-C5 177°; N11-C12-N13-N14 -44°; C12-N13-N14-H35 -87°; hydrogen bond N14-H···N11 2.26 Å", "delta_e_kcal_per_mol": 3.25}
{"conformer": "4", "shape": "C1-P2-C4-C5 -76°; N11-C12-N13-N14 -169°; C12-N13-N14-H35 32°; P2 on C4 axial; C7 on C6 equatorial; C9 on C10 equatorial; N13 on C12 equatorial", "delta_e_kcal_per_mol": 3.42}
{"conformer": "5", "shape": "C1-P2-C4-C5 -104°; N11-C12-N13-N14 -54°; C12-N13-N14-H35 28°; P2 on C4 axial; C7 on C6 equatorial; C9 on C10 equatorial; N13 on C12 equatorial", "delta_e_kcal_per_mol": 3.73}

CP(C)[C@H]1C[C@@H]2CCCC[C@@H]2C1:

{"conformer": "1", "shape": "C1-P2-C4-C5 74°; C5 on C6 axial; C12 on C11 equatorial", "delta_e_kcal_per_mol": 0.00}
{"conformer": "2", "shape": "C1-P2-C4-C5 -177°; C5 on C6 equatorial; C12 on C11 axial", "delta_e_kcal_per_mol": 1.04}
{"conformer": "3", "shape": "C1-P2-C4-C5 -170°; C5 on C6 axial; C12 on C11 equatorial", "delta_e_kcal_per_mol": 1.22}
{"conformer": "4", "shape": "C1-P2-C4-C5 72°", "delta_e_kcal_per_mol": 3.56}
{"conformer": "5", "shape": "C1-P2-C4-C5 -46°", "delta_e_kcal_per_mol": 5.03}

CP(C)[C@@H]1C[C@@H]2CCCC[C@@H]2C1:

{"conformer": "1", "shape": "C1-P2-C4-C5 -175°; C5 on C6 equatorial; C12 on C11 axial", "delta_e_kcal_per_mol": 0.00}
{"conformer": "2", "shape": "C1-P2-C4-C5 -51°; C5 on C6 equatorial; C12 on C11 axial", "delta_e_kcal_per_mol": 1.39}
{"conformer": "3", "shape": "C1-P2-C4-C5 -49°; C5 on C6 axial; C12 on C11 equatorial", "delta_e_kcal_per_mol": 1.48}
{"conformer": "4", "shape": "C1-P2-C4-C5 -72°", "delta_e_kcal_per_mol": 3.32}
{"conformer": "5", "shape": "C1-P2-C4-C5 177°", "delta_e_kcal_per_mol": 4.47}